## Computed geometry and vibrations (gas phase, Å, at the energy minimum)

### N#C[C@H]1CCO[C@@H]2CCCCN[C@]12/C=N/c1ccncc1, C16H20N4O

Vibrational wavenumbers, cm⁻¹: 29, 36, 49, 67, 91, 113, 139, 162, 194, 200, 215, 243, 280, 298, 324, 342, 347, 364, 390, 393, 415, 428, 480, 486, 512, 556, 561, 570, 613, 674, 690, 693, 730, 751, 757, 816, 835, 852, 871, 873, 884, 890, 908, 927, 962, 972, 978, 996, 1004, 1006, 1008, 1041, 1064, 1081, 1087, 1103, 1105, 1108, 1126, 1147, 1158, 1169, 1215, 1232, 1235, 1251, 1252, 1258, 1265, 1287, 1306, 1315, 1329, 1342, 1356, 1375, 1377, 1389, 1394, 1399, 1404, 1410, 1415, 1428, 1444, 1480, 1481, 1485, 1491, 1500, 1513, 1526, 1555, 1608, 1637, 1703, 2279, 2956, 2999, 3015, 3034, 3041, 3047, 3057, 3064, 3065, 3081, 3085, 3092, 3102, 3116, 3122, 3174, 3177, 3197, 3208, 3503
Zero-point energy: 217.6 kcal/mol
Entropy at 298.15 K (vibrations below 60 cm^-1 counted as 60): 567.3 J/(mol K)
Rotational constants (GHz): 0.524, 0.209, 0.169

41
N#C[C@H]1CCO[C@@H]2CCCCN[C@]12/C=N/c1ccncc1 C16H20N4O
C -3.24 -2.67 2.98
H 2.25 -1.23 1.05
H 3.94 -1.57 -0.82
H 3.52 -0.27 -2.93
H -1.03 3.02 -2.40
N -0.90 -0.17 1.55
H 0.21 -1.01 -1.98
H -1.41 0.82 -1.32
C -0.18 2.44 -2.04
C 2.71 -0.63 -2.31
H 3.55 0.12 -0.49
C 0.53 -0.00 -1.66
H 1.94 2.97 0.64
N -4.27 -1.92 3.37
N 1.30 1.04 0.55
C -0.58 0.98 -2.02
C -2.10 -2.16 2.36
C -4.17 -0.61 3.16
H 0.70 1.17 1.36
C 1.51 -2.57 -0.36
H 0.48 4.07 -0.81
C 0.83 -0.14 -0.15
C -0.41 -0.70 0.50
H -0.85 -1.59 0.04
H -1.28 -2.82 2.08
O 1.68 0.35 -2.40
H -0.55 2.93 0.04
C -2.02 -0.79 2.14
H -3.32 -3.73 3.16
H 2.35 -1.58 -2.73
H -0.95 0.70 -3.01
H -3.04 1.08 2.43
C -3.08 0.01 2.57
H 2.25 2.20 -0.91
H 0.62 2.58 -2.76
C 0.26 3.00 -0.69
C 3.15 -0.81 -0.88
H -5.02 -0.01 3.48
C 1.96 -1.22 -0.00
C 1.51 2.32 -0.12
N 1.13 -3.62 -0.64

### N#C[C@H]1CCO[C@H]2OCC[C@@H]2C1, C9H13NO2

Vibrational wavenumbers, cm⁻¹: 67, 98, 130, 164, 215, 252, 278, 321, 360, 390, 404, 493, 511, 540, 576, 618, 690, 811, 844, 880, 902, 947, 963, 966, 1008, 1029, 1046, 1055, 1105, 1128, 1134, 1150, 1159, 1180, 1209, 1229, 1251, 1266, 1306, 1309, 1322, 1340, 1343, 1364, 1378, 1387, 1401, 1405, 1422, 1430, 1484, 1494, 1501, 1504, 1533, 2288, 2969, 2980, 3031, 3039, 3045, 3047, 3052, 3057, 3096, 3102, 3116, 3118, 3130
Zero-point energy: 134.9 kcal/mol
Entropy at 298.15 K (vibrations below 60 cm^-1 counted as 60): 418.3 J/(mol K)
Rotational constants (GHz): 1.830, 0.640, 0.503

25
N#C[C@H]1CCO[C@H]2OCC[C@@H]2C1 C9H13NO2
H -1.21 0.04 -1.79
H -1.30 0.19 2.39
C 1.99 2.12 -0.70
C 0.61 0.24 -0.65
H 2.20 3.10 -1.11
C -1.45 -1.14 -0.00
H -0.01 -0.75 3.15
H 1.38 -0.45 -0.29
H 0.49 1.74 -2.20
H 0.24 -2.08 1.01
H -1.30 -2.24 1.84
N -2.80 -3.19 -0.92
O 1.10 2.29 0.40
H -0.74 1.47 0.59
C 1.25 1.19 -1.65
C 0.31 1.15 0.55
C -0.37 -0.37 2.20
C -0.58 -0.57 -1.15
C -2.21 -2.28 -0.51
H -2.18 -0.39 0.29
H 2.93 1.67 -0.36
H -0.21 -1.40 -1.76
C -0.68 -1.54 1.27
H 1.90 0.69 -2.36
O 0.64 0.52 1.76

### N#C[C@H]1CCO[C@@H]2OCC[C@@H]2C1, C9H13NO2

Vibrational wavenumbers, cm⁻¹: 46, 82, 156, 177, 212, 258, 295, 311, 360, 367, 471, 515, 547, 590, 627, 642, 743, 803, 855, 871, 887, 906, 949, 956, 993, 1019, 1023, 1044, 1060, 1095, 1139, 1149, 1157, 1172, 1217, 1238, 1252, 1272, 1283, 1298, 1324, 1332, 1342, 1346, 1368, 1385, 1400, 1408, 1416, 1422, 1491, 1498, 1498, 1512, 1530, 2286, 3005, 3030, 3038, 3053, 3059, 3062, 3066, 3073, 3090, 3107, 3117, 3120, 3137
Zero-point energy: 135.2 kcal/mol
Entropy at 298.15 K (vibrations below 60 cm^-1 counted as 60): 415.8 J/(mol K)
Rotational constants (GHz): 1.685, 0.725, 0.563

25
N#C[C@H]1CCO[C@@H]2OCC[C@@H]2C1 C9H13NO2
C -0.03 1.02 -0.70
C -2.07 -0.35 0.12
H 2.47 0.86 1.35
O 1.84 -1.12 1.36
C 2.27 -0.02 -0.63
C 0.76 -0.27 -0.58
H 0.12 -1.95 0.76
C -2.02 0.64 -2.10
C 0.57 -0.96 0.81
C -1.57 0.84 -0.72
H 0.22 1.67 0.14
H -2.03 1.76 -0.36
C 2.67 -0.08 0.83
C -1.58 -0.33 1.56
H -1.87 -1.26 2.04
H -2.03 0.50 2.11
H 2.51 0.94 -1.10
H 3.71 -0.37 1.00
H 0.45 -0.96 -1.37
O -0.18 -0.14 1.69
N -2.36 0.46 -3.19
H 0.27 1.54 -1.61
H -1.75 -1.27 -0.37
H 2.78 -0.80 -1.19
H -3.16 -0.36 0.12

### N#C[C@H]1CCOC[C@@H](C(F)(F)F)C1, C8H10F3NO

Vibrational wavenumbers, cm⁻¹: 51, 70, 104, 110, 156, 193, 229, 266, 285, 338, 350, 387, 435, 501, 526, 541, 554, 573, 603, 698, 792, 853, 883, 897, 927, 974, 1004, 1045, 1064, 1113, 1136, 1148, 1165, 1192, 1223, 1240, 1265, 1289, 1303, 1313, 1341, 1356, 1366, 1379, 1397, 1407, 1420, 1445, 1496, 1503, 1508, 1526, 2291, 3018, 3026, 3051, 3054, 3060, 3067, 3092, 3109, 3113, 3126
Zero-point energy: 112.9 kcal/mol
Entropy at 298.15 K (vibrations below 60 cm^-1 counted as 60): 451.4 J/(mol K)
Rotational constants (GHz): 1.152, 0.550, 0.413

23
N#C[C@H]1CCOC[C@@H](C(F)(F)F)C1 C8H10F3NO
N -1.97 1.15 -3.31
H 1.82 -1.09 -0.59
O 0.32 -1.81 0.61
C -0.93 -0.07 -1.23
H 0.79 1.13 -0.65
H -1.29 0.28 1.42
F -0.66 2.70 1.92
C -0.02 -1.20 -1.74
F 1.39 2.08 1.77
C -0.24 0.95 -0.31
C 0.15 1.65 2.05
H 0.41 -1.06 2.47
C 0.93 -1.72 -0.66
H 1.26 -2.73 -0.93
C 0.60 -0.72 1.46
F 0.14 1.29 3.34
C -0.26 0.50 1.15
H 0.58 -0.84 -2.58
H -0.76 1.90 -0.39
H -0.65 -2.01 -2.11
H -1.75 -0.52 -0.68
C -1.52 0.61 -2.39
H 1.66 -0.46 1.38